**Calculated deprotonation enthalpies (gas phase, 298.15 K, from a machine-learned potential, ±2 kJ/mol)**

C=CC(SC=CP(C)C)C(N)=O

ion formed	atom	deprotonation enthalpy (kJ/mol)
C=C[C-](SC=CP(C)C)C(N)=O	C	1432
C=CC(SC=CP(C)C)C([NH-])=O	N	1464

C=Cc1cccc2ccc(C(=O)O)cc12

ion formed	atom	deprotonation enthalpy (kJ/mol)
C=Cc1cccc2ccc(C(=O)[O-])cc12	O	1412

CC=CC1CC(CN)C1

ion formed	atom	deprotonation enthalpy (kJ/mol)
CC=CC1CC(C[NH-])C1	N	1655

C#CC(Cc1cccc2c1CCCC2)C(C#N)C1(N)CCCC1

ion formed	atom	deprotonation enthalpy (kJ/mol)
C#CC(Cc1cccc2c1CCCC2)[C-](C#N)C1(N)CCCC1	C	1510
[C-]#CC(Cc1cccc2c1CCCC2)C(C#N)C1(N)CCCC1	C	1511
C#CC(Cc1cccc2c1CCCC2)C(C#N)C1([NH-])CCCC1	N	1551

CCCC(=O)C=CO

ion formed	atom	deprotonation enthalpy (kJ/mol)
CCCC(=O)C=C[O-]	O	1428
CC[CH-]C(=O)C=CO	C	1487

O=C(OB(O)C1CCCN1)Oc1cccc2c1CCCCN2

ion formed	atom	deprotonation enthalpy (kJ/mol)
O=C(OB([O-])C1CCCN1)Oc1cccc2c1CCCCN2	O	1439
O=C(OB(O)C1CCCN1)Oc1cccc2c1CCCC[N-]2	N	1517